Calculated bonds broken and formed (gas phase, 298.15 K, bond dissociation enthalpies in kcal/mol, ±0.6 kcal/mol)

O=CCC=Cc1ccc(Cl)cc1 + ClCl -> O=CCCl + ClC=Cc1ccc(Cl)cc1; broken C-C in O=CCC=Cc1ccc(Cl)cc1 93.6, Cl-Cl in ClCl 57.8; formed C-Cl in O=CCCl 74.6, C-Cl in ClC=Cc1ccc(Cl)cc1 94.3; ΔH 151.4 - 168.9 = -17.5 kcal/mol

O=CCC=Cc1ccc([N+](=O)[O-])cc1 + [H][H] -> CC=O + C=Cc1ccc([N+](=O)[O-])cc1; broken C-C in O=CCC=Cc1ccc([N+](=O)[O-])cc1 93.7, H-H in [H][H] 104.1; formed C-H in CC=O 95.3, C-H in C=Cc1ccc([N+](=O)[O-])cc1 111.0; ΔH 197.8 - 206.3 = -8.5 kcal/mol